**Isomers (computed, gas phase, 298.15 K)**

C12H13NO (±0.6 kcal/mol):

| isomer | relative enthalpy (kcal/mol) |
| --- | --- |
| CCC[C@@H](C=O)c1ccc(C#N)cc1 | 10.0 |
| OCc1cccc2cc(C3CC3)[nH]c12 | 16.8 |
| C=CC/C=C/C(=O)Cc1ccncc1 | 32.4 |
| C=C(C)c1cccc(/C=C/C(N)=O)c1 | 5.7 |
| C=Cc1cc2ccc(N(C)C)cc2o1 | 26.7 |
| NCc1ccc2cccc(CO)c2c1 | 0.0 |

C11H13NO2 (±0.2 kcal/mol):

| isomer | relative enthalpy (kcal/mol) |
| --- | --- |
| CC(=O)N[C@@H]1O[C@H]1Cc1ccccc1 | 0.0 |
| CC(=O)N[C@@H]1O[C@@H]1Cc1ccccc1 | 0.0 |

C12H14O2 (±0.6 kcal/mol):

| isomer | relative enthalpy (kcal/mol) |
| --- | --- |
| C=C[C@@H](O)O/C=C\c1ccc(C)cc1 | 0.0 |
| C=CO[C@@H](C=C)c1ccc(OC)cc1 | 17.9 |
| C=CC/C=C/O[C@@H](C=C)c1ccco1 | 39.3 |